## Isomers, calculated (gas phase, 298.15 K, ±1.3 kJ/mol)

### C3H4N4O2

isomer	enthalpy above the lowest of these (kJ/mol)
Cn1ncnc1[N+](=O)[O-]	176.0
Nc1cc([N+](=O)[O-])[nH]n1	154.3
Nc1c[nH]c([N+](=O)[O-])n1	110.5
N[C@@H](C=O)c1nnno1	91.8
O=CCOc1nnn[nH]1	54.0
CC(=O)Nc1nnno1	0.0

### C15H22BNO4

isomer	enthalpy above the lowest of these (kJ/mol)
OC[C@@]1(B(O)O)CC[C@@H](CO[C@@H]2Cc3ccccc3N2)C1	16.2
OC[C@@]1(B(O)O)CC[C@H](CO[C@H]2Cc3ccccc3N2)C1	16.0
OC[C@@]1(B(O)O)CC[C@@H](CO[C@H]2Cc3ccccc3N2)C1	15.1
OC[C@@]1(B(O)O)CC[C@H](CO[C@@H]2Cc3ccccc3N2)C1	0.0

### C4H3BrF3NO2

isomer	enthalpy above the lowest of these (kJ/mol)
O=C1N[C@@H](OC(F)(F)F)[C@H]1Br	6.7
O=C1N[C@@H](OC(F)(F)F)[C@@H]1Br	0.0

### C13H23N5O2

isomer	enthalpy above the lowest of these (kJ/mol)
Nc1cc([C@@H](CO)[C@H](CO)N[C@@H]2CCCNC2)ncn1	16.7
Nc1cc([C@@H](CO)[C@H](CO)N[C@H]2CCCNC2)ncn1	12.9
Nc1cc([C@@H](CO)[C@@H](CO)N[C@@H]2CCCNC2)ncn1	2.0
Nc1cc([C@@H](CO)[C@@H](CO)N[C@H]2CCCNC2)ncn1	0.0